## Proton affinities of COC1NCCC(OC(F)(F)F)C1[N+](=O)[O-] (calculated, gas phase, 298.15 K, machine-learned potential, ±0.6 kcal/mol)

ion formed: atom, proton affinity (kcal/mol)
COC1[NH2+]CCC(OC(F)(F)F)C1[N+](=O)[O-]: N, 215.9